**Computed reaction enthalpies from bond strengths (gas phase, 298.15 K, bond dissociation enthalpies in kJ/mol, ±2 kJ/mol)**

NCNS(=O)(=O)CS + hydrogen bromide (Br) → NBr + CNS(=O)(=O)CS; broken N-C in NCNS(=O)(=O)CS 355, Br-H in hydrogen bromide (Br) 365; formed N-Br in NBr 218, C-H in CNS(=O)(=O)CS 400; ΔH 720 - 618 = 102 kJ/mol

C=CC(O)CCO + hydrogen bromide (Br) → C=CC(O)CBr + methanol (CO); broken C-C in C=CC(O)CCO 374, Br-H in hydrogen bromide (Br) 365; formed C-Br in C=CC(O)CBr 304, C-H in methanol (CO) 402; ΔH 739 - 706 = 33 kJ/mol